## Reaction energies, computed (gas phase, 298.15 K, from a machine-learned potential, ±3 kJ/mol)

reaction: type; ΔH (kJ/mol); Gibbs energy of reaction (kJ/mol)
NCNCCc1ccccc1[N+](=O)[O-] + water (O) -> NCNCCc1ccccc1 + nitric acid (O[N+](=O)[O-]): reverse of the nitration of the aromatic ring with nitric acid; 123; 111
NC(Cl)NCO + hydrogen chloride (Cl) -> NCNCO + chlorine (ClCl): reverse of the chlorination of a saturated carbon; 151; 146
O=C(O)C(Cl)NCBr + hydrogen chloride (Cl) -> O=C(O)CNCBr + chlorine (ClCl): reverse of the chlorination of a saturated carbon; 111; 108
CCNCCc1ccccc1 + formic acid (O=CO) -> O=C(O)CNCCc1ccccc1 + methane (C): reverse of the exchange of groups with methane; -39; -28
O=C(O)C(Cl)NCS + hydrogen chloride (Cl) -> O=C(O)CNCS + chlorine (ClCl): reverse of the chlorination of a saturated carbon; 126; 125
CN=CCNCC(F)(F)F + water (O) -> O=CCNCC(F)(F)F + methylamine (CN): reverse of the imine formation with methylamine; 21; 14
methylcyclopropane (CC1CC1) + CNCC=O -> O=CCNCC1CC1 + methane (C): reverse of the exchange of groups with methane; -23; -14
O=CC(Cl)NCCc1ccccc1 + hydrogen chloride (Cl) -> O=CCNCCc1ccccc1 + chlorine (ClCl): reverse of the chlorination of a saturated carbon; 143; 138